Enthalpies of homolysis (computed, gas phase, 298.15 K, ±0.02 eV)

**C#CC(N)C(=O)NCC**

bond: radicals formed, enthalpy of homolysis (eV)
C-H: [C]#CC(N)C(=O)NCC + [H], 5.775
C-C: [C]#C + CCNC(=O)[CH]N, 4.760
N-H: C#CC(N)C(=O)[N]CC + [H], 4.698
C-H: C#CC(N)C(=O)NC[CH2] + [H], 4.441
N-H: C#CC([NH])C(=O)NCC + [H], 4.410
C-N: C#CC(N)[C]=O + CC[NH], 4.305
C-N: C#CC(N)C([NH])=O + [CH2]C, 4.239
C-H: C#CC(N)C(=O)N[CH]C + [H], 4.037
C-C: C#CC(N)C(=O)N[CH2] + [CH3], 3.634
C-H: C#C[C](N)C(=O)NCC + [H], 3.112
C-N: C#C[CH]C(=O)NCC + [NH2], 3.080
C-C: C#C[CH]N + CCN[C]=O, 3.013

**NCc1ccc(F)o1**

C-F: NCc1cc[c]o1 + [F], 5.659
C-H: NCc1c[c]c(F)o1 + [H], 5.278
C-H: NCc1[c]cc(F)o1 + [H], 5.198
C-C: [CH2]N + Fc1cc[c]o1, 4.596
N-H: [NH]Cc1ccc(F)o1 + [H], 4.397
C-H: N[CH]c1ccc(F)o1 + [H], 3.450
C-N: [NH2] + [CH2]c1ccc(F)o1, 3.033

**CC=CS(C)(=O)=O**

C-H: CC=[C]S(C)(=O)=O + [H], 4.849
C-H: C[C]=CS(C)(=O)=O + [H], 4.649
C-H: [CH2]S(=O)(=O)C=CC + [H], 4.517
C-C: [CH3] + [CH]=CS(C)(=O)=O, 4.468
C-H: [CH2]C=CS(C)(=O)=O + [H], 3.822
C-S: [CH]=CC + C[S](=O)=O, 3.559
C-S: CC=C[S](=O)=O + [CH3], 3.115